Bond lengths and angles, computed (isolated molecules, atoms numbered as in the SMILES, hydrogens last)

CSCCCC(=O)O

| bond | length (Å) |
| --- | --- |
| C1-S2 | 1.800 |
| S2-C3 | 1.805 |
| C3-C4 | 1.525 |
| C4-C5 | 1.523 |
| C5-C6 | 1.505 |
| C6=O7 | 1.205 |
| C6-O8 | 1.346 |
| C1-H9 | 1.087 |
| C1-H10 | 1.087 |
| C1-H11 | 1.089 |
| C3-H12 | 1.091 |
| C3-H13 | 1.091 |
| C4-H14 | 1.090 |
| C4-H15 | 1.091 |
| C5-H16 | 1.092 |
| C5-H17 | 1.089 |
| O8-H18 | 0.965 |

| angle | value (degrees) |
| --- | --- |
| C1-S2-C3 | 100.0 |
| S2-C3-C4 | 115.5 |
| C3-C4-C5 | 113.2 |
| C4-C5-C6 | 113.1 |
| C5-C6-O7 | 125.3 |
| C5-C6-O8 | 112.1 |
| O7-C6-O8 | 122.5 |

N#CC/C=C(/Oc1ccccc1)C1CC1

| bond | length (Å) |
| --- | --- |
| N1#C2 | 1.156 |
| C2-C3 | 1.467 |
| C3-C4 | 1.507 |
| C4=C5 | 1.334 |
| C5-O6 | 1.384 |
| O6-C7 | 1.377 |
| C7:C8 | 1.390 |
| C8:C9 | 1.393 |
| C9:C10 | 1.388 |
| C10:C11 | 1.393 |
| C11:C12 | 1.387 |
| C5-C13 | 1.472 |
| C13-C14 | 1.514 |
| C14-C15 | 1.493 |
| C12:C7 | 1.392 |
| C15-C13 | 1.511 |
| C3-H16 | 1.090 |
| C3-H17 | 1.088 |
| C4-H18 | 1.081 |
| C8-H19 | 1.080 |
| C9-H20 | 1.081 |
| C10-H21 | 1.080 |
| C11-H22 | 1.081 |
| C12-H23 | 1.080 |
| C13-H24 | 1.080 |
| C14-H25 | 1.079 |
| C14-H26 | 1.079 |
| C15-H27 | 1.078 |
| C15-H28 | 1.079 |

| angle | value (degrees) |
| --- | --- |
| N1-C2-C3 | 178.1 |
| C2-C3-C4 | 111.7 |
| C3-C4-C5 | 123.4 |
| C4-C5-O6 | 118.5 |
| C4-C5-C13 | 126.4 |
| O6-C5-C13 | 115.0 |
| C5-O6-C7 | 117.8 |
| O6-C7-C8 | 123.7 |
| O6-C7-C12 | 115.5 |
| C8-C7-C12 | 120.9 |
| C7-C8-C9 | 118.9 |
| C8-C9-C10 | 120.9 |
| C9-C10-C11 | 119.4 |
| C10-C11-C12 | 120.5 |

COC(=O)[C@H]1C[C@H]1C(C)=O

| bond | length (Å) |
| --- | --- |
| C1-O2 | 1.433 |
| O2-C3 | 1.338 |
| C3=O4 | 1.208 |
| C3-C5 | 1.480 |
| C5-C6 | 1.508 |
| C6-C7 | 1.488 |
| C7-C8 | 1.509 |
| C8-C9 | 1.502 |
| C8=O10 | 1.211 |
| C7-C5 | 1.521 |
| C1-H11 | 1.083 |
| C1-H12 | 1.086 |
| C1-H13 | 1.086 |
| C5-H14 | 1.078 |
| C6-H15 | 1.080 |
| C6-H16 | 1.079 |
| C7-H17 | 1.081 |
| C9-H18 | 1.089 |
| C9-H19 | 1.090 |
| C9-H20 | 1.085 |

| angle | value (degrees) |
| --- | --- |
| C1-O2-C3 | 114.3 |
| O2-C3-O4 | 123.7 |
| O2-C3-C5 | 111.4 |
| O4-C3-C5 | 124.9 |
| C3-C5-C6 | 117.6 |
| C3-C5-C7 | 117.7 |
| C6-C5-C7 | 58.9 |
| C5-C6-C7 | 61.0 |
| C6-C7-C8 | 124.0 |
| C6-C7-C5 | 60.1 |
| C8-C7-C5 | 120.8 |
| C7-C8-C9 | 118.9 |
| C7-C8-O10 | 118.7 |
| C9-C8-O10 | 122.4 |